# Computed enthalpies of isomers (gas phase, 298.15 K)

## C14H21N5O3S2 (±4 kJ/mol)

isomer: relative enthalpy (kJ/mol)
- CSc1nc(OC(=O)n2cnnc2SC(C)(C)C)oc1CN(C)C: 25.6
- O=C(N[C@@]1(COc2ncns2)CCN1)[C@@H]1OC[C@H]2CCCN[C@@H]2S1: 0.0

## C9H13NO3S (±1 kJ/mol)

- C[C@@H]1Cc2cnoc2[C@@H](S(C)(=O)=O)C1: 0.0
- C[C@@H]1Cc2cnoc2[C@H](S(C)(=O)=O)C1: 3.6

## C4H9BO3 (±1.5 kJ/mol)

- CCO/C=C/B(O)O: 95.6
- C/C=C/[C@@H](O)B(O)O: 93.4
- COC/C=C\B(O)O: 135.0
- CCC(=O)CB(O)O: 0.0
- C[C@@H](O)/C=C\B(O)O: 78.1

## C7H11N3 (±1.9 kJ/mol)

- CNCc1ncncc1C: 99.5
- CC(C)c1ccnc(N)n1: 0.0
- c1nc2c([nH]1)NCCCC2: 77.0
- Cc1cnc(N(C)C)cn1: 103.2
- CC[C@@](N)(C#N)CCC#N: 98.5
- CC(C)(C)c1cnncn1: 162.2
- NCc1cc(C2CC2)n[nH]1: 190.2
- CCc1ccnc(CN)n1: 60.0

## C5H5N3O (±1.7 kJ/mol)

- N#Cc1coc(CN)n1: 92.9
- Nc1nccc(C=O)n1: 4.3
- Nc1ncc(C=O)cn1: 0.0
- Nc1ccnc(C=O)n1: 20.2
- N#Cc1nc(CN)co1: 116.3

## C18H27N (±1.2 kJ/mol)

- CC[C@@H]1CC[C@@H]2[C@@H](C[C@@H]1Cn1cccc1)C[C@@H]1C[C@@H]12: 0.0
- CC[C@@H]1CC[C@@H]2[C@H](C[C@H]1Cn1cccc1)C[C@@H]1C[C@@H]12: 8.2
- CC[C@@H]1CC[C@@H]2[C@H](C[C@@H]1Cn1cccc1)C[C@@H]1C[C@@H]12: 10.3